# Isomers (computed, gas phase, 298.15 K)

## C9H14O2 (±0.009 eV)

isomer	ΔH relative to the lowest isomer listed (eV)
O=C(/C=C/CC1CC1)CCO	0.000
O=C(/C=C\CC1CC1)CCO	0.096

## C14H11ClO2 (±0.03 eV)

isomer	ΔH relative to the lowest isomer listed (eV)
O=C(/C=C/c1ccco1)Cc1ccc(Cl)cc1	1.224
Clc1ccc([C@@H]2O[C@H]2Oc2ccccc2)cc1	1.530
O=C(Cc1ccc(Cl)cc1)Oc1ccccc1	0.000